# Electron affinities of radicals, calculated (gas phase, 298.15 K, ±2 kJ/mol)

radical,anion,electron affinity (kJ/mol)
COc1nc(C[NH])cs1,COc1nc(C[NH-])cs1,101.3
CCCOc1cccc([NH])c1,CCCOc1cccc([NH-])c1,159.1
C#CC1CCCC(C(N)=O)[N]1,C#CC1CCCC(C(N)=O)[N-]1,165.0
CC(=O)N[CH]C(=O)Nc1cccc(C(=O)O)c1,CC(=O)N[CH-]C(=O)Nc1cccc(C(=O)O)c1,190.0
[CH2]C(=O)NCC(=O)Nc1cccc(C(=O)O)c1,[CH2-]C(=O)NCC(=O)Nc1cccc(C(=O)O)c1,234.5
C#CC1CCCC(C([NH])=O)N1,C#CC1CCCC(C([NH-])=O)N1,292.8
[C]#CC1CCCC(C(N)=O)N1,[C-]#CC1CCCC(C(N)=O)N1,316.7
CC(=O)NCC(=O)[N]c1cccc(C(=O)O)c1,CC(=O)NCC(=O)[N-]c1cccc(C(=O)O)c1,330.8
CC(=O)[N]CC(=O)Nc1cccc(C(=O)O)c1,CC(=O)[N-]CC(=O)Nc1cccc(C(=O)O)c1,349.4
CC(=O)NCC(=O)Nc1cccc(C([O])=O)c1,CC(=O)NCC(=O)Nc1cccc(C(=O)[O-])c1,362.9